Deprotonation enthalpies, computed (gas phase, 298.15 K, from a machine-learned potential, ±2 kJ/mol):

**NC(=O)c1cccc2ccc(C3CC3)cc12**

ion formed,atom,deprotonation enthalpy (kJ/mol)
[NH-]C(=O)c1cccc2ccc(C3CC3)cc12,N,1475

**NC(=O)c1cccc2ccc(CO)cc12**

ion formed,atom,deprotonation enthalpy (kJ/mol)
[NH-]C(=O)c1cccc2ccc(CO)cc12,N,1467
NC(=O)c1cccc2ccc(C[O-])cc12,O,1511

**NC(=O)c1cccc2ccc(F)cc12**

ion formed,atom,deprotonation enthalpy (kJ/mol)
[NH-]C(=O)c1cccc2ccc(F)cc12,N,1466

**NC(=O)c1cccc2ccc(O)cc12**

ion formed,atom,deprotonation enthalpy (kJ/mol)
NC(=O)c1cccc2ccc([O-])cc12,O,1414
[NH-]C(=O)c1cccc2ccc(O)cc12,N,1472

**NC(=O)c1cccc2ccc(S)cc12**

ion formed,atom,deprotonation enthalpy (kJ/mol)
NC(=O)c1cccc2ccc([S-])cc12,S,1385
[NH-]C(=O)c1cccc2ccc(S)cc12,N,1466

**NC(=O)c1cccc2ccc([N+](=O)[O-])cc12**

ion formed,atom,deprotonation enthalpy (kJ/mol)
[NH-]C(=O)c1cccc2ccc([N+](=O)[O-])cc12,N,1444

**NCc1ccc2cccc(C(F)(F)F)c2c1**

ion formed,atom,deprotonation enthalpy (kJ/mol)
[NH-]Cc1ccc2cccc(C(F)(F)F)c2c1,N,1601

**NCc1ccc2cccc(C3CC3)c2c1**

ion formed,atom,deprotonation enthalpy (kJ/mol)
[NH-]Cc1ccc2cccc(C3CC3)c2c1,N,1619

**NCc1ccc2cccc(CN)c2c1**

ion formed,atom,deprotonation enthalpy (kJ/mol)
[NH-]Cc1ccc2cccc(CN)c2c1,N,1606
[NH-]Cc1cccc2ccc(CN)cc12,N,1614

**NCc1ccc2cccc(CO)c2c1**

ion formed,atom,deprotonation enthalpy (kJ/mol)
NCc1ccc2cccc(C[O-])c2c1,O,1531
[NH-]Cc1ccc2cccc(CO)c2c1,N,1608

**NCc1ccc2cccc(Cl)c2c1**

ion formed,atom,deprotonation enthalpy (kJ/mol)
[NH-]Cc1ccc2cccc(Cl)c2c1,N,1607

**NCc1ccc2cccc(N)c2c1**

ion formed,atom,deprotonation enthalpy (kJ/mol)
[NH-]c1cccc2ccc(CN)cc12,N,1496
[NH-]Cc1ccc2cccc(N)c2c1,N,1613